## Enthalpies of isomers, computed (gas phase, 298.15 K, ±1.8 kJ/mol)

### C11H10N2

isomer,relative enthalpy (kJ/mol)
N#C[C@@H]1CCC=C1c1ccncc1,0
N#Cc1ccc(N2C=CCC2)cc1,11
C=C(/C=C/N)c1ccc(C#N)cc1,27
N#C[C@@H]1C=C(c2ccc(N)cc2)C1,59
C=C(/C=C/CC#N)c1ccncc1,63
N#CC[C@@H]1C=C(c2ccncc2)C1,89
N#C/C=C/[C@@H]1C[C@H]1c1ccncc1,91
N#C/C=C(\c1ccncc1)C1CC1,94
C=C[C@@H]1N[C@@H]1c1ccc(C#N)cc1,103
C=CN1C[C@@H]1c1ccc(C#N)cc1,127
N#Cc1ccc(C2=C[C@@H]2CN)cc1,180
N#Cc1ccc([C@@H]2C=C2CN)cc1,181

### C10H17ClN4O4

isomer,relative enthalpy (kJ/mol)
CC(=O)N[C@@H]1[C@@H](O)[C@@](C)(Cl)N[C@H]2[C@@H](N)C[C@@]12[N+](=O)[O-],0
CC(=O)N[C@@H]1[C@@H](O)[C@@](C)(Cl)N[C@@H]2[C@@H](N)C[C@@]12[N+](=O)[O-],26
CC(=O)N[C@@H]1[C@@H](O)[C@](C)(Cl)N[C@H]2[C@@H](N)C[C@]12[N+](=O)[O-],59
CC(=O)N[C@@H]1[C@@H](O)[C@@](C)(Cl)N[C@H]2[C@@H](N)C[C@]12[N+](=O)[O-],81